Computed conformers (isolated molecules, atoms numbered as in the SMILES, hydrogens last, ±0.1 kcal/mol)

COC(=O)[C@@H]1O[C@H]1c1ccc(Cl)cc1

conformer  shape                                                   relative energy (kcal/mol)
1          C1-O2-C3-O4 0°; O2-C3-C5-O6 -150°; O6-C7-C8-C9 -162°    0.00
2          C1-O2-C3-O4 1°; O2-C3-C5-O6 30°; O6-C7-C8-C9 20°        0.28
3          C1-O2-C3-O4 173°; O2-C3-C5-O6 -177°; O6-C7-C8-C9 18°    8.66
4          C1-O2-C3-O4 -177°; O2-C3-C5-O6 -77°; O6-C7-C8-C9 -164°  8.67

C/N=C\S(C)(=O)=O

conformer  shape             relative energy (kcal/mol)
1          N2-C3-S4-C5 70°   0.00
2          N2-C3-S4-C5 180°  0.47